Calculated bond dissociation enthalpies (gas phase, 298.15 K, from a machine-learned potential, ±2 kJ/mol)

O=C(O)C1CCCN(C(F)F)c2ncnnc21

| bond | radicals formed | bond dissociation enthalpy (kJ/mol) |
| --- | --- | --- |
| C-F | O=C(O)C1CCCN([CH]F)c2ncnnc21 + fluorine atom, [F] | 499 |
| O-H | [O]C(=O)C1CCCN(C(F)F)c2ncnnc21 + hydrogen atom, [H] | 459 |
| C-H | O=C(O)C1CCCN(C(F)F)c2n[c]nnc21 + hydrogen atom, [H] | 457 |
| C-O | O=[C]C1CCCN(C(F)F)c2ncnnc21 + hydroxyl radical, [OH] | 451 |
| C-H | O=C(O)C1CCCN([C](F)F)c2ncnnc21 + hydrogen atom, [H] | 436 |
| C-H | O=C(O)C1C[CH]CN(C(F)F)c2ncnnc21 + hydrogen atom, [H] | 412 |
| C-H | O=C(O)C1[CH]CCN(C(F)F)c2ncnnc21 + hydrogen atom, [H] | 409 |
| C-N | O=C(O)C1CCC[N]c2ncnnc21 + F[CH]F | 393 |
| C-H | O=C(O)C1CC[CH]N(C(F)F)c2ncnnc21 + hydrogen atom, [H] | 384 |
| C-H | O=C(O)[C]1CCCN(C(F)F)c2ncnnc21 + hydrogen atom, [H] | 358 |
| C-C | O=[C]O + FC(F)N1CCC[CH]c2nncnc21 | 325 |

CC(=O)NN1CC1c1ccc(C#N)cc1

| bond | radicals formed | bond dissociation enthalpy (kJ/mol) |
| --- | --- | --- |
| C-C | CC(=O)NN1CC1c1cc[c]cc1 + [C]#N | 563 |
| C-H | CC(=O)NN1CC1c1c[c]c(C#N)cc1 + hydrogen atom, [H] | 478 |
| C-H | CC(=O)NN1CC1c1[c]cc(C#N)cc1 + hydrogen atom, [H] | 476 |
| C-C | CC(=O)NN1[CH]C1 + N#Cc1cc[c]cc1 | 470 |
| C-H | CC(=O)NN1[CH]C1c1ccc(C#N)cc1 + hydrogen atom, [H] | 439 |
| C-H | [CH2]C(=O)NN1CC1c1ccc(C#N)cc1 + hydrogen atom, [H] | 413 |
| C-H | CC(=O)NN1C[C]1c1ccc(C#N)cc1 + hydrogen atom, [H] | 403 |
| N-H | CC(=O)[N]N1CC1c1ccc(C#N)cc1 + hydrogen atom, [H] | 375 |
| C-C | methyl radical, [CH3] + N#Cc1ccc(C2CN2N[C]=O)cc1 | 366 |
| C-N | acetyl radical, C[C]=O + N#Cc1ccc(C2CN2[NH])cc1 | 337 |
| N-N | CC([NH])=O + N#Cc1ccc(C2C[N]2)cc1 | 285 |

CC(=O)C1CC(C(N)=O)C(=O)O1

| bond | radicals formed | bond dissociation enthalpy (kJ/mol) |
| --- | --- | --- |
| N-H | CC(=O)C1CC(C([NH])=O)C(=O)O1 + hydrogen atom, [H] | 481 |
| C-N | CC(=O)C1CC([C]=O)C(=O)O1 + amino radical, [NH2] | 435 |
| C-H | CC(=O)C1[CH]C(C(N)=O)C(=O)O1 + hydrogen atom, [H] | 414 |
| C-H | [CH2]C(=O)C1CC(C(N)=O)C(=O)O1 + hydrogen atom, [H] | 401 |
| C-H | CC(=O)C1C[C](C(N)=O)C(=O)O1 + hydrogen atom, [H] | 376 |
| C-C | methyl radical, [CH3] + NC(=O)C1CC([C]=O)OC1=O | 363 |
| C-H | CC(=O)[C]1CC(C(N)=O)C(=O)O1 + hydrogen atom, [H] | 361 |
| C-C | CC(=O)C1C[CH]C(=O)O1 + N[C]=O | 349 |
| C-C | acetyl radical, C[C]=O + NC(=O)C1C[CH]OC1=O | 337 |

Nc1cccc(C(=O)NCBr)c1

| bond | radicals formed | bond dissociation enthalpy (kJ/mol) |
| --- | --- | --- |
| C-H | Nc1[c]ccc(C(=O)NCBr)c1 + hydrogen atom, [H] | 475 |
| C-H | Nc1c[c]cc(C(=O)NCBr)c1 + hydrogen atom, [H] | 472 |
| C-H | Nc1[c]c(C(=O)NCBr)ccc1 + hydrogen atom, [H] | 469 |
| C-H | Nc1cc[c]c(C(=O)NCBr)c1 + hydrogen atom, [H] | 467 |
| N-H | Nc1cccc(C(=O)[N]CBr)c1 + hydrogen atom, [H] | 449 |
| C-N | amino radical, [NH2] + O=C(NCBr)c1c[c]ccc1 | 440 |
| C-C | Nc1c[c]ccc1 + O=[C]NCBr | 431 |
| C-N | Nc1cccc([C]=O)c1 + [NH]CBr | 402 |
| C-H | Nc1cccc(C(=O)N[CH]Br)c1 + hydrogen atom, [H] | 399 |
| C-N | [NH]C(=O)c1cccc(N)c1 + [CH2]Br | 396 |
| N-H | [NH]c1cccc(C(=O)NCBr)c1 + hydrogen atom, [H] | 384 |
| C-Br | [CH2]NC(=O)c1cccc(N)c1 + bromine atom, [Br] | 268 |

C=CCC1CC1OC(F)(F)F

| bond | radicals formed | bond dissociation enthalpy (kJ/mol) |
| --- | --- | --- |
| C-F | C=CCC1CC1O[C](F)F + fluorine atom, [F] | 538 |
| C-H | [CH]=CCC1CC1OC(F)(F)F + hydrogen atom, [H] | 465 |
| C-H | C=CCC1[CH]C1OC(F)(F)F + hydrogen atom, [H] | 458 |
| C-H | C=[C]CC1CC1OC(F)(F)F + hydrogen atom, [H] | 452 |
| C-O | C=CCC1[CH]C1 + [O]C(F)(F)F | 448 |
| C-H | C=CC[C]1CC1OC(F)(F)F + hydrogen atom, [H] | 447 |
| C-H | C=CCC1C[C]1OC(F)(F)F + hydrogen atom, [H] | 447 |
| C-C | vinyl radical, [CH]=C + [CH2]C1CC1OC(F)(F)F | 410 |
| C-O | C=CCC1CC1[O] + F[C](F)F | 381 |
| C-C | allyl radical, [CH2]C=C + FC(F)(F)OC1[CH]C1 | 354 |
| C-H | C=C[CH]C1CC1OC(F)(F)F + hydrogen atom, [H] | 352 |

COCNCC(F)(F)F

| bond | radicals formed | bond dissociation enthalpy (kJ/mol) |
| --- | --- | --- |
| C-F | COCNC[C](F)F + fluorine atom, [F] | 536 |
| N-H | COC[N]CC(F)(F)F + hydrogen atom, [H] | 411 |
| C-H | [CH2]OCNCC(F)(F)F + hydrogen atom, [H] | 403 |
| C-H | CO[CH]NCC(F)(F)F + hydrogen atom, [H] | 396 |
| C-C | [CH2]NCOC + F[C](F)F | 394 |
| C-H | COCN[CH]C(F)(F)F + hydrogen atom, [H] | 389 |
| C-N | COC[NH] + [CH2]C(F)(F)F | 362 |
| C-N | [CH2]OC + [NH]CC(F)(F)F | 359 |
| C-O | methyl radical, [CH3] + [O]CNCC(F)(F)F | 352 |
| C-O | methoxy radical, C[O] + [CH2]NCC(F)(F)F | 349 |

Oc1ccc2nc(-c3ccccc3)[nH]c2c1

| bond | radicals formed | bond dissociation enthalpy (kJ/mol) |
| --- | --- | --- |
| C-C | Oc1ccc2n[c][nH]c2c1 + phenyl radical, [c]1ccccc1 | 520 |
| C-H | Oc1c[c]c2nc(-c3ccccc3)[nH]c2c1 + hydrogen atom, [H] | 479 |
| C-H | Oc1[c]c2[nH]c(-c3ccccc3)nc2cc1 + hydrogen atom, [H] | 479 |
| C-H | Oc1[c]cc2nc(-c3ccccc3)[nH]c2c1 + hydrogen atom, [H] | 475 |
| C-H | Oc1ccc2nc(-c3cc[c]cc3)[nH]c2c1 + hydrogen atom, [H] | 473 |
| C-H | Oc1ccc2nc(-c3c[c]ccc3)[nH]c2c1 + hydrogen atom, [H] | 472 |
| C-H | Oc1ccc2nc(-c3[c]cccc3)[nH]c2c1 + hydrogen atom, [H] | 466 |
| C-O | hydroxyl radical, [OH] + [c]1ccc2nc(-c3ccccc3)[nH]c2c1 | 465 |
| N-H | Oc1ccc2c(c1)[N]C(c1ccccc1)=N2 + hydrogen atom, [H] | 381 |
| O-H | [O]c1ccc2nc(-c3ccccc3)[nH]c2c1 + hydrogen atom, [H] | 347 |